# Conformers, computed (isolated molecules, atoms numbered as in the SMILES, hydrogens last, ±0.1 kcal/mol)

## C#CCC(=C)CO/C=C/c1ccc(C#N)cc1

conformer	shape	ΔE (kcal/mol)
1	C2-C3-C4-C5 115°; C3-C4-C6-O7 168°; C4-C6-O7-C8 -79°; C6-O7-C8-C9 4°; C8-C9-C10-C11 -160°	0.00
2	C2-C3-C4-C5 123°; C3-C4-C6-O7 -56°; C4-C6-O7-C8 178°; C6-O7-C8-C9 0°; C8-C9-C10-C11 -21°	0.01
3	C2-C3-C4-C5 0°; C3-C4-C6-O7 57°; C4-C6-O7-C8 -177°; C6-O7-C8-C9 -2°; C8-C9-C10-C11 -21°	0.03
4	C2-C3-C4-C5 2°; C3-C4-C6-O7 -42°; C4-C6-O7-C8 -71°; C6-O7-C8-C9 -2°; C8-C9-C10-C11 159°	0.31
5	C2-C3-C4-C5 -124°; C3-C4-C6-O7 176°; C4-C6-O7-C8 -83°; C6-O7-C8-C9 8°; C8-C9-C10-C11 25°	1.11

## C#CCC(=C)CO/C=C\c1ccc(C#N)cc1

conformer	shape	ΔE (kcal/mol)
1	C2-C3-C4-C5 -127°; C3-C4-C6-O7 46°; C4-C6-O7-C8 69°; C6-O7-C8-C9 -155°; C8-C9-C10-C11 178°	0.00
2	C2-C3-C4-C5 123°; C3-C4-C6-O7 -50°; C4-C6-O7-C8 -68°; C6-O7-C8-C9 163°; C8-C9-C10-C11 1°	0.07
3	C2-C3-C4-C5 0°; C3-C4-C6-O7 -55°; C4-C6-O7-C8 -67°; C6-O7-C8-C9 174°; C8-C9-C10-C11 -176°	0.15
4	C2-C3-C4-C5 -1°; C3-C4-C6-O7 -53°; C4-C6-O7-C8 -65°; C6-O7-C8-C9 176°; C8-C9-C10-C11 -176°	0.20
5	C2-C3-C4-C5 -1°; C3-C4-C6-O7 -59°; C4-C6-O7-C8 172°; C6-O7-C8-C9 178°; C8-C9-C10-C11 175°	0.98

## CC(=O)N[C@H]1CCN[C@H]1/C=N/c1n[nH]cc1[Si](C)(C)CP(C)C

conformer	shape	ΔE (kcal/mol)
1	C1-C2-N4-C5 -169°; C2-N4-C5-C6 -70°; N8-C9-C10-N11 175°; C10-N11-C12-N13 10°; C15-C16-Si17-C18 2°; hydrogen bond N8-H···O3 2.25 Å	0.00
2	C1-C2-N4-C5 171°; C2-N4-C5-C6 164°; N8-C9-C10-N11 17°; C10-N11-C12-N13 30°; C15-C16-Si17-C18 -47°; hydrogen bond N8-H···N11 2.18 Å	0.52
3	C1-C2-N4-C5 -179°; C2-N4-C5-C6 112°; N8-C9-C10-N11 110°; C10-N11-C12-N13 35°; C15-C16-Si17-C18 117°; hydrogen bond N4-H···N11 2.21 Å	1.20
4	C1-C2-N4-C5 171°; C2-N4-C5-C6 -178°; N8-C9-C10-N11 36°; C10-N11-C12-N13 -33°; C15-C16-Si17-C18 7°	1.50

## CC(=O)N[C@H]1CCN[C@@H]1/C=N/c1n[nH]cc1[Si](C)(C)CP(C)C

conformer	shape	ΔE (kcal/mol)
1	C1-C2-N4-C5 -175°; C2-N4-C5-C6 -56°; N8-C9-C10-N11 -138°; C10-N11-C12-N13 20°; C15-C16-Si17-C18 -136°	0.00
2	C1-C2-N4-C5 -173°; C2-N4-C5-C6 -57°; N8-C9-C10-N11 150°; C10-N11-C12-N13 -25°; C15-C16-Si17-C18 1°	2.43
3	C1-C2-N4-C5 -173°; C2-N4-C5-C6 -57°; N8-C9-C10-N11 -136°; C10-N11-C12-N13 29°; C15-C16-Si17-C18 -116°	3.07
4	C1-C2-N4-C5 177°; C2-N4-C5-C6 172°; N8-C9-C10-N11 7°; C10-N11-C12-N13 -23°; C15-C16-Si17-C18 16°	4.15
5	C1-C2-N4-C5 -175°; C2-N4-C5-C6 80°; N8-C9-C10-N11 117°; C10-N11-C12-N13 23°; C15-C16-Si17-C18 118°	6.01

## C#C[C@H]1CC[C@H](OC(F)(F)F)C1

conformer	shape	ΔE (kcal/mol)
1	C5-C6-O7-C8 99°; C6-O7-C8-F9 -177°	0.00
2	C5-C6-O7-C8 153°; C6-O7-C8-F9 176°	0.13
3	C5-C6-O7-C8 95°; C6-O7-C8-F9 -177°	0.15
4	C5-C6-O7-C8 148°; C6-O7-C8-F9 177°	0.16
5	C5-C6-O7-C8 93°; C6-O7-C8-F9 -176°	1.10

## COC(=O)[C@@H]1CC[C@H](Cc2ccccc2)CC1

conformer	shape	ΔE (kcal/mol)
1	C1-O2-C3-O4 0°; O2-C3-C5-C6 174°; C7-C8-C9-C10 176°; C8-C9-C10-C11 104°; C3 on C5 axial; C9 on C8 equatorial	0.00
2	C1-O2-C3-O4 0°; O2-C3-C5-C6 -48°; C7-C8-C9-C10 174°; C8-C9-C10-C11 104°; C3 on C5 axial; C9 on C8 equatorial	0.07